**Computed conformers (gas phase, atoms numbered as in the SMILES, hydrogens last, ±0.4 kJ/mol)**

CC(C)(C)/C=C/C=C/C=C/c1cccs1

{"conformer": "1", "shape": "C1-C2-C5-C6 -121°; C5-C6-C7-C8 179°; C7-C8-C9-C10 179°; C9-C10-C11-C12 179°", "relative_energy_kj_per_mol": 0.0}
{"conformer": "2", "shape": "C1-C2-C5-C6 0°; C5-C6-C7-C8 -180°; C7-C8-C9-C10 180°; C9-C10-C11-C12 0°", "relative_energy_kj_per_mol": 4.5}
{"conformer": "3", "shape": "C1-C2-C5-C6 -1°; C5-C6-C7-C8 27°; C7-C8-C9-C10 180°; C9-C10-C11-C12 178°", "relative_energy_kj_per_mol": 13.3}
{"conformer": "4", "shape": "C1-C2-C5-C6 121°; C5-C6-C7-C8 -26°; C7-C8-C9-C10 -179°; C9-C10-C11-C12 6°", "relative_energy_kj_per_mol": 17.9}

CC(C)(C)/C=C/C=C\C=C/c1cccs1

{"conformer": "1", "shape": "C1-C2-C5-C6 121°; C5-C6-C7-C8 -180°; C7-C8-C9-C10 -174°; C9-C10-C11-C12 -173°", "relative_energy_kj_per_mol": 0.0}
{"conformer": "2", "shape": "C1-C2-C5-C6 3°; C5-C6-C7-C8 -178°; C7-C8-C9-C10 -172°; C9-C10-C11-C12 32°", "relative_energy_kj_per_mol": 1.9}
{"conformer": "3", "shape": "C1-C2-C5-C6 -1°; C5-C6-C7-C8 -170°; C7-C8-C9-C10 48°; C9-C10-C11-C12 20°", "relative_energy_kj_per_mol": 8.2}
{"conformer": "4", "shape": "C1-C2-C5-C6 122°; C5-C6-C7-C8 38°; C7-C8-C9-C10 -166°; C9-C10-C11-C12 28°", "relative_energy_kj_per_mol": 12.1}

CC(C)(C)/C=C/C=C\C=C\c1cccs1

{"conformer": "1", "shape": "C1-C2-C5-C6 0°; C5-C6-C7-C8 -180°; C7-C8-C9-C10 180°; C9-C10-C11-C12 180°", "relative_energy_kj_per_mol": 0.0}
{"conformer": "2", "shape": "C1-C2-C5-C6 120°; C5-C6-C7-C8 180°; C7-C8-C9-C10 -179°; C9-C10-C11-C12 180°", "relative_energy_kj_per_mol": 0.0}
{"conformer": "3", "shape": "C1-C2-C5-C6 121°; C5-C6-C7-C8 -180°; C7-C8-C9-C10 180°; C9-C10-C11-C12 -3°", "relative_energy_kj_per_mol": 4.8}
{"conformer": "4", "shape": "C1-C2-C5-C6 121°; C5-C6-C7-C8 44°; C7-C8-C9-C10 -175°; C9-C10-C11-C12 177°", "relative_energy_kj_per_mol": 11.6}

CC(C)/C=C/C=C/C=C/C#N

{"conformer": "1", "shape": "C1-C2-C4-C5 119°; C4-C5-C6-C7 180°; C6-C7-C8-C9 -180°", "relative_energy_kj_per_mol": 0.0}
{"conformer": "2", "shape": "C1-C2-C4-C5 122°; C4-C5-C6-C7 179°; C6-C7-C8-C9 179°", "relative_energy_kj_per_mol": 1.0}
{"conformer": "3", "shape": "C1-C2-C4-C5 119°; C4-C5-C6-C7 28°; C6-C7-C8-C9 180°", "relative_energy_kj_per_mol": 13.2}
{"conformer": "4", "shape": "C1-C2-C4-C5 -115°; C4-C5-C6-C7 -178°; C6-C7-C8-C9 26°", "relative_energy_kj_per_mol": 13.9}
{"conformer": "5", "shape": "C1-C2-C4-C5 118°; C4-C5-C6-C7 32°; C6-C7-C8-C9 28°", "relative_energy_kj_per_mol": 26.7}

CC(C)/C=C/C=C/C=C/C(C)(C)C

{"conformer": "1", "shape": "C1-C2-C4-C5 120°; C4-C5-C6-C7 180°; C6-C7-C8-C9 180°; C8-C9-C10-C11 -1°", "relative_energy_kj_per_mol": 0.0}
{"conformer": "2", "shape": "C1-C2-C4-C5 120°; C4-C5-C6-C7 179°; C6-C7-C8-C9 180°; C8-C9-C10-C11 121°", "relative_energy_kj_per_mol": 1.3}
{"conformer": "3", "shape": "C1-C2-C4-C5 120°; C4-C5-C6-C7 -31°; C6-C7-C8-C9 179°; C8-C9-C10-C11 -2°", "relative_energy_kj_per_mol": 13.1}
{"conformer": "4", "shape": "C1-C2-C4-C5 -2°; C4-C5-C6-C7 31°; C6-C7-C8-C9 180°; C8-C9-C10-C11 0°", "relative_energy_kj_per_mol": 14.5}

CC(C)/C=C/C=C\C=C/C(C)(C)C

{"conformer": "1", "shape": "C1-C2-C4-C5 119°; C4-C5-C6-C7 -180°; C6-C7-C8-C9 178°; C8-C9-C10-C11 63°", "relative_energy_kj_per_mol": 0.0}
{"conformer": "2", "shape": "C1-C2-C4-C5 -1°; C4-C5-C6-C7 -180°; C6-C7-C8-C9 178°; C8-C9-C10-C11 62°", "relative_energy_kj_per_mol": 1.0}
{"conformer": "3", "shape": "C1-C2-C4-C5 4°; C4-C5-C6-C7 -178°; C6-C7-C8-C9 180°; C8-C9-C10-C11 -61°", "relative_energy_kj_per_mol": 1.0}
{"conformer": "4", "shape": "C1-C2-C4-C5 117°; C4-C5-C6-C7 180°; C6-C7-C8-C9 179°; C8-C9-C10-C11 2°", "relative_energy_kj_per_mol": 2.4}
{"conformer": "5", "shape": "C1-C2-C4-C5 -120°; C4-C5-C6-C7 -41°; C6-C7-C8-C9 171°; C8-C9-C10-C11 67°", "relative_energy_kj_per_mol": 12.3}